## Vibrations (calculated, isolated molecules, harmonic)

### C=CC[C@@H](/C=C\C1CC1)OC=C, C11H16O

Vibrational wavenumbers, cm⁻¹: 17, 40, 56, 61, 73, 108, 136, 172, 184, 257, 291, 346, 375, 418, 478, 481, 574, 623, 680, 699, 774, 780, 830, 832, 843, 866, 919, 937, 948, 960, 968, 971, 998, 1026, 1048, 1056, 1070, 1079, 1109, 1129, 1160, 1186, 1205, 1216, 1223, 1260, 1288, 1301, 1319, 1340, 1346, 1366, 1385, 1440, 1457, 1466, 1475, 1478, 1513, 1692, 1696, 1711, 3032, 3046, 3091, 3130, 3140, 3146, 3151, 3159, 3161, 3172, 3177, 3190, 3234, 3234, 3247, 3275
Zero-point energy: 635.9 kJ/mol
Entropy at 298.15 K (vibrations below 60 cm^-1 counted as 60): 492.8 J/(mol K)
Rotational constants (GHz): 1.018, 0.542, 0.401

### C=CC[C@@H](/C=C/CC#N)OC=C, C10H13NO

Vibrational wavenumbers, cm⁻¹: 34, 50, 67, 79, 105, 136, 155, 181, 206, 248, 287, 344, 356, 363, 418, 477, 574, 600, 672, 702, 715, 786, 838, 841, 903, 933, 945, 967, 978, 989, 991, 1005, 1030, 1050, 1069, 1128, 1150, 1238, 1240, 1247, 1286, 1309, 1329, 1334, 1354, 1363, 1372, 1393, 1447, 1461, 1474, 1492, 1679, 1695, 1731, 2302, 3021, 3044, 3051, 3087, 3102, 3143, 3156, 3163, 3179, 3182, 3203, 3238, 3274
Zero-point energy: 544.1 kJ/mol
Entropy at 298.15 K (vibrations below 60 cm^-1 counted as 60): 482.5 J/(mol K)
Rotational constants (GHz): 0.890, 0.670, 0.429

### C=CC[C@@H](/C=C\CC#N)OC=C, C10H13NO

Vibrational wavenumbers, cm⁻¹: 21, 43, 71, 80, 97, 122, 164, 194, 225, 254, 296, 356, 358, 433, 438, 492, 562, 586, 632, 706, 713, 774, 833, 871, 888, 924, 945, 952, 975, 989, 992, 996, 1015, 1026, 1060, 1118, 1175, 1229, 1239, 1259, 1270, 1308, 1321, 1323, 1354, 1367, 1376, 1433, 1449, 1461, 1477, 1482, 1678, 1693, 1711, 2294, 3013, 3044, 3066, 3096, 3113, 3139, 3167, 3172, 3181, 3191, 3207, 3234, 3275
Zero-point energy: 544.3 kJ/mol
Entropy at 298.15 K (vibrations below 60 cm^-1 counted as 60): 478.3 J/(mol K)
Rotational constants (GHz): 1.214, 0.666, 0.481

### C=CC[C@@H](/C=C\CF)OC=C, C9H13FO

Vibrational wavenumbers, cm⁻¹: 29, 43, 62, 64, 114, 134, 175, 199, 233, 307, 318, 367, 401, 480, 499, 597, 652, 710, 733, 751, 836, 870, 913, 936, 939, 979, 992, 1001, 1016, 1023, 1032, 1044, 1101, 1134, 1164, 1234, 1237, 1284, 1285, 1304, 1326, 1350, 1354, 1384, 1431, 1443, 1450, 1462, 1491, 1506, 1678, 1696, 1731, 3032, 3039, 3082, 3093, 3125, 3138, 3143, 3156, 3157, 3180, 3203, 3237, 3276
Zero-point energy: 528.5 kJ/mol
Entropy at 298.15 K (vibrations below 60 cm^-1 counted as 60): 465.8 J/(mol K)
Rotational constants (GHz): 1.168, 0.894, 0.629